Computed positions (Å) and forces (meV/Å, ±9), distorted molecules. Atoms in the order of the SMILES, hydrogens last

C[C@H](CN)c1ccc(N)cc1

Energy above the relaxed shape: 1425 meV

25
positions, forces
C 2.276 -1.580 -0.122 -664 298 -895
C 1.436 -0.452 -0.736 2746 320 -3334
C 2.173 0.883 -0.640 3987 -265 -3010
N 1.599 1.958 -1.457 -941 -356 852
C 0.115 -0.291 -0.266 -3901 -118 3318
C -0.127 -0.084 1.180 1692 -608 -3880
C -1.328 0.050 1.679 -5332 435 -227
C -2.548 -0.016 0.790 2154 393 4650
N -3.808 0.218 1.381 -851 -951 377
C -2.284 -0.236 -0.491 -3017 216 -2084
C -1.041 -0.359 -1.031 2539 87 880
H 3.246 -1.674 -0.634 -378 132 370
H 1.704 -2.497 -0.263 217 -141 273
H 2.382 -1.350 0.918 402 -281 709
H 1.365 -0.640 -1.844 80 16 817
H 3.266 0.761 -1.213 -2381 -136 1813
H 2.394 1.077 0.388 -15 569 839
H 0.650 2.074 -1.102 112 513 -321
H 2.104 2.842 -1.359 -262 -544 180
H 0.700 -0.053 1.798 1593 139 1259
H -1.531 0.268 2.718 238 -119 159
H -4.607 -0.189 0.838 1206 570 904
H -3.883 -0.018 2.412 269 307 -2092
H -3.151 -0.220 -1.164 363 -215 27
H -0.948 -0.490 -2.060 145 -261 -1587

CC#C/C=C\Cl

Energy above the relaxed shape: 3799 meV

11
positions, forces
C 0.913 2.027 1.058 4684 -971 -4275
C 0.299 0.886 0.574 -3215 -11339 -3199
C -0.056 -0.350 0.106 2221 7613 5391
C -0.662 -1.650 0.079 293 1997 -7663
C -0.942 -1.823 -1.404 -1092 -7402 6700
Cl -0.796 -0.897 -2.687 248 2167 -2011
H 0.409 2.452 1.723 -4365 3002 6373
H 0.751 2.739 0.302 830 1342 -1434
H 1.954 1.977 1.399 -214 -242 -487
H -0.523 -2.567 0.629 -146 399 466
H -1.275 -3.019 -1.611 756 3432 140

CSCC[C@H](Br)c1cccs1

Energy above the relaxed shape: 596 meV

22
positions, forces
C -3.563 0.318 0.229 -470 143 762
S -2.073 0.463 1.193 730 -483 35
C -1.138 -1.014 0.562 -303 3172 -1409
C -0.696 -0.849 -0.909 -1215 -659 536
C 0.209 0.333 -1.149 -550 -928 -612
Br 0.524 0.432 -3.099 1 115 19
C 1.459 0.239 -0.425 1985 2353 2343
C 1.973 1.256 0.453 2434 -5945 -1575
C 3.248 0.786 1.062 -2223 1931 -125
C 3.596 -0.466 0.700 219 -112 -353
S 2.483 -1.135 -0.442 268 -232 151
H -4.046 -0.644 0.419 29 186 -264
H -4.206 1.121 0.589 -128 -129 70
H -3.391 0.521 -0.803 112 -195 -807
H -0.296 -1.025 1.177 1324 -385 1123
H -1.764 -1.826 0.702 -975 -1775 207
H -0.220 -1.781 -1.166 469 -286 -323
H -1.589 -0.801 -1.540 161 199 0
H -0.313 1.225 -0.889 -178 723 68
H 1.492 2.127 0.603 -1379 2856 584
H 3.767 1.432 1.767 116 -406 -207
H 4.515 -0.962 1.001 -431 -143 -224